Calculated enthalpies of isomers (gas phase, 298.15 K)

C5H5BrF3NO (±0.5 kcal/mol):

isomer	ΔH relative to the lowest isomer listed (kcal/mol)
O=C1C[C@@H](Br)CN1C(F)(F)F	0.0
N#CCC[C@@H](Br)OC(F)(F)F	14.0
O=C1C[C@@H](C(F)(F)F)CN1Br	16.9

C9H17NOS (±0.2 kcal/mol):

isomer	ΔH relative to the lowest isomer listed (kcal/mol)
C1CO[C@@H]2CCNC[C@@H]2CSC1	0.0
C1CO[C@@H]2CCNC[C@H]2CSC1	2.2

C7H8O2 (±0.19 kcal/mol):

isomer	ΔH relative to the lowest isomer listed (kcal/mol)
C=C/C=C(\O)C(=O)C=C	0.0
C=C/C=C(/O)C(=O)C=C	5.7

C4H2N2S2 (±0.4 kcal/mol):

isomer	ΔH relative to the lowest isomer listed (kcal/mol)
N#Cc1csc(S)n1	0.0
N#Cc1nc(S)cs1	2.6

C10H19BrN2O5S (±0.3 kcal/mol):

isomer	ΔH relative to the lowest isomer listed (kcal/mol)
CC(C)O/N=C/[C@@]1(Br)CCO[C@H](NO)[C@H]1S(C)(=O)=O	0.0
CC(C)O/N=C\[C@@]1(Br)CCO[C@@H](NO)[C@H]1S(C)(=O)=O	0.6
CC(C)O/N=C/[C@@]1(Br)CCO[C@@H](NO)[C@@H]1S(C)(=O)=O	1.5
CC(C)O/N=C/[C@@]1(Br)CCO[C@H](NO)[C@@H]1S(C)(=O)=O	3.2

C14H18NO2P (±0.3 kcal/mol):

isomer	ΔH relative to the lowest isomer listed (kcal/mol)
CP(C)[C@@H]1CCC=C[C@H]1c1ccc([N+](=O)[O-])cc1	0.0
CP(C)[C@@H]1CCC=C[C@@H]1c1ccc([N+](=O)[O-])cc1	0.1

C7H12O2 (±0.19 kcal/mol):

isomer	ΔH relative to the lowest isomer listed (kcal/mol)
C/C=C/[C@@H](C=O)COC	0.0
C/C=C\[C@@H](C=O)COC	1.0

C8H9FO3 (±0.5 kcal/mol):

isomer	ΔH relative to the lowest isomer listed (kcal/mol)
O=C(O)C[C@@H](F)Cc1ccco1	0.0
CC(=O)O[C@@H](F)Cc1ccco1	3.9
C=C/C=C(\CC(=O)O)C(=O)CF	17.3
CCc1cc(F)c(OC(C)=O)o1	18.3